Heats of reaction (calculated, gas phase, 298.15 K, from a machine-learned potential, ±0.6 kcal/mol)

reaction: type, heat of reaction (kcal/mol)
CCC(=O)OCS + ClCl ⇌ CC(Cl)C(=O)OCS + Cl: chlorination of a saturated carbon, -26.1